Calculated bond dissociation enthalpies (isolated molecules, 298.15 K, ±0.02 eV)

CN(C)CC(O)C(O)P(C)C:

bond: radicals formed | bond dissociation enthalpy (eV)
C-N: methyl radical, [CH3] + C[N]CC(O)C(O)P(C)C | 3.411
C-N: C[N]C + [CH2]C(O)C(O)P(C)C | 3.590
C-C: [CH2]N(C)C + CP(C)C(O)[CH]O | 3.477
C-O: CN(C)C[CH]C(O)P(C)C + hydroxyl radical, [OH] | 4.116
C-C: CN(C)C[CH]O + CP(C)[CH]O | 3.474
C-O: CN(C)CC(O)[CH]P(C)C + hydroxyl radical, [OH] | 3.980
C-P: CN(C)CC(O)[CH]O + C[P]C | 2.932
C-P: C[P]C(O)C(O)CN(C)C + methyl radical, [CH3] | 3.268
C-H: [CH2]N(C)CC(O)C(O)P(C)C + hydrogen atom, [H] | 4.138
C-H: CN(C)[CH]C(O)C(O)P(C)C + hydrogen atom, [H] | 4.095
C-H: CN(C)C[C](O)C(O)P(C)C + hydrogen atom, [H] | 4.034
O-H: CN(C)CC([O])C(O)P(C)C + hydrogen atom, [H] | 4.591
C-H: CN(C)CC(O)[C](O)P(C)C + hydrogen atom, [H] | 3.889
O-H: CN(C)CC(O)C([O])P(C)C + hydrogen atom, [H] | 4.255
C-H: [CH2]P(C)C(O)C(O)CN(C)C + hydrogen atom, [H] | 4.225

CN(C)CC(O)CO:

C-N: methyl radical, [CH3] + C[N]CC(O)CO | 3.443
C-N: C[N]C + [CH2]C(O)CO | 3.578
C-C: [CH2]N(C)C + O[CH]CO | 3.501
C-O: CN(C)C[CH]CO + hydroxyl radical, [OH] | 4.230
C-C: CN(C)C[CH]O + [CH2]O | 3.663
C-O: [CH2]C(O)CN(C)C + hydroxyl radical, [OH] | 4.210
C-H: [CH2]N(C)CC(O)CO + hydrogen atom, [H] | 4.064
C-H: CN(C)[CH]C(O)CO + hydrogen atom, [H] | 4.058
C-H: CN(C)C[C](O)CO + hydrogen atom, [H] | 4.065
O-H: CN(C)CC([O])CO + hydrogen atom, [H] | 4.632
C-H: CN(C)CC(O)[CH]O + hydrogen atom, [H] | 4.134
O-H: CN(C)CC(O)C[O] + hydrogen atom, [H] | 4.648

COC(=O)C(O)C(O)CC(=O)O:

C-O: methyl radical, [CH3] + [O]C(=O)C(O)C(O)CC(=O)O | 3.890
C-O: methoxy radical, C[O] + O=[C]C(O)C(O)CC(=O)O | 4.405
C-C: CO[C]=O + O=C(O)CC(O)[CH]O | 3.865
C-O: COC(=O)[CH]C(O)CC(=O)O + hydroxyl radical, [OH] | 4.009
C-C: COC(=O)[CH]O + O=C(O)C[CH]O | 3.170
C-O: COC(=O)C(O)[CH]CC(=O)O + hydroxyl radical, [OH] | 4.232
C-C: COC(=O)C(O)[CH]O + [CH2]C(=O)O | 3.654
C-C: [CH2]C(O)C(O)C(=O)OC + O=[C]O | 4.105
C-O: COC(=O)C(O)C(O)C[C]=O + hydroxyl radical, [OH] | 4.799
C-H: [CH2]OC(=O)C(O)C(O)CC(=O)O + hydrogen atom, [H] | 4.417
C-H: COC(=O)[C](O)C(O)CC(=O)O + hydrogen atom, [H] | 3.844
O-H: COC(=O)C([O])C(O)CC(=O)O + hydrogen atom, [H] | 4.799
C-H: COC(=O)C(O)[C](O)CC(=O)O + hydrogen atom, [H] | 4.118
O-H: COC(=O)C(O)C([O])CC(=O)O + hydrogen atom, [H] | 4.735
C-H: COC(=O)C(O)C(O)[CH]C(=O)O + hydrogen atom, [H] | 4.182
O-H: COC(=O)C(O)C(O)CC([O])=O + hydrogen atom, [H] | 4.817

COC(O)C(C)O:

C-O: methyl radical, [CH3] + CC(O)C([O])O | 3.631
C-O: methoxy radical, C[O] + CC(O)[CH]O | 4.027
C-O: CO[CH]C(C)O + hydroxyl radical, [OH] | 4.392
C-C: CO[CH]O + C[CH]O | 3.840
C-C: COC(O)[CH]O + methyl radical, [CH3] | 3.822
C-O: C[CH]C(O)OC + hydroxyl radical, [OH] | 4.285
C-H: [CH2]OC(O)C(C)O + hydrogen atom, [H] | 4.216
C-H: CO[C](O)C(C)O + hydrogen atom, [H] | 4.245
O-H: COC([O])C(C)O + hydrogen atom, [H] | 4.630
C-H: COC(O)[C](C)O + hydrogen atom, [H] | 4.105
C-H: [CH2]C(O)C(O)OC + hydrogen atom, [H] | 4.474
O-H: COC(O)C(C)[O] + hydrogen atom, [H] | 4.683

COC(O)C(O)CO:

C-O: methyl radical, [CH3] + [O]C(O)C(O)CO | 3.698
C-O: methoxy radical, C[O] + O[CH]C(O)CO | 3.938
C-O: CO[CH]C(O)CO + hydroxyl radical, [OH] | 4.428
C-C: CO[CH]O + O[CH]CO | 3.859
C-O: COC(O)[CH]CO + hydroxyl radical, [OH] | 4.367
C-C: COC(O)[CH]O + [CH2]O | 3.771
C-O: [CH2]C(O)C(O)OC + hydroxyl radical, [OH] | 4.241
C-H: [CH2]OC(O)C(O)CO + hydrogen atom, [H] | 4.237
C-H: CO[C](O)C(O)CO + hydrogen atom, [H] | 4.181
O-H: COC([O])C(O)CO + hydrogen atom, [H] | 4.668
C-H: COC(O)[C](O)CO + hydrogen atom, [H] | 4.196
O-H: COC(O)C([O])CO + hydrogen atom, [H] | 4.753
C-H: COC(O)C(O)[CH]O + hydrogen atom, [H] | 4.226
O-H: COC(O)C(O)C[O] + hydrogen atom, [H] | 4.689

COCC(O)C(O)C(N)=O:

C-O: methyl radical, [CH3] + NC(=O)C(O)C(O)C[O] | 3.670
C-O: methoxy radical, C[O] + [CH2]C(O)C(O)C(N)=O | 3.840
C-C: [CH2]OC + NC(=O)C(O)[CH]O | 3.756
C-O: COC[CH]C(O)C(N)=O + hydroxyl radical, [OH] | 4.227
C-C: COC[CH]O + NC(=O)[CH]O | 3.332
C-O: COCC(O)[CH]C(N)=O + hydroxyl radical, [OH] | 4.150
C-C: COCC(O)[CH]O + N[C]=O | 3.790
C-N: COCC(O)C(O)[C]=O + amino radical, [NH2] | 4.559
C-H: [CH2]OCC(O)C(O)C(N)=O + hydrogen atom, [H] | 4.208
C-H: CO[CH]C(O)C(O)C(N)=O + hydrogen atom, [H] | 4.202
C-H: COC[C](O)C(O)C(N)=O + hydrogen atom, [H] | 4.076
O-H: COCC([O])C(O)C(N)=O + hydrogen atom, [H] | 4.756
C-H: COCC(O)[C](O)C(N)=O + hydrogen atom, [H] | 3.781
O-H: COCC(O)C([O])C(N)=O + hydrogen atom, [H] | 4.742
N-H: COCC(O)C(O)C([NH])=O + hydrogen atom, [H] | 5.004